**Reaction energies, computed (gas phase, 298.15 K, ±0.6 kcal/mol)**

reaction: heat of reaction (kcal/mol) | Gibbs energy of reaction (kcal/mol)
CC(O)=CCC#N + hydrogen bromide, Br ⇌ CC(O)C(Br)CC#N: -12.3 | -1.4
CC(O)=CCC#N + 1,3-butadiene, C=CC=C ⇌ CC1(O)CC=CCC1CC#N: -39.2 | -24.0
CC(O)=CCC#N + chlorine, ClCl ⇌ N#CCC=C(O)CCl + hydrogen chloride, Cl: -26.8 | -26.6
CC(O)=CCC#N + hydrogen bromide, Br ⇌ CC(O)(Br)CCC#N: -17.3 | -6.5
CSc1cscc1Br + chlorine, ClCl ⇌ CSc1csc(Cl)c1Br + hydrogen chloride, Cl: -24.7 | -24.3
CSc1cscc1Br + nitric acid, O[N+](=O)[O-] ⇌ CSc1csc([N+](=O)[O-])c1Br + water, O: -22.0 | -20.6
CSc1cscc1Br + hydrogen chloride, Cl ⇌ CSc1cscc1Cl + hydrogen bromide, Br: 1.5 | 1.5
CSc1cscc1Br + chlorine, ClCl ⇌ CSc1c(Br)csc1Cl + hydrogen chloride, Cl: -24.7 | -24.4
O=C(O)c1nccs1 + nitric acid, O[N+](=O)[O-] ⇌ O=C(O)c1nc([N+](=O)[O-])cs1 + water, O: -24.1 | -23.0
O=C(O)c1nccs1 + methylamine, CN ⇌ CNC(=O)c1nccs1 + water, O: -10.8 | -10.6
O=C(O)c1nccs1 ⇌ c1cscn1 + carbon dioxide, O=C=O: -5.4 | -16.2
O=C(O)c1nccs1 + methanol, CO ⇌ COC(=O)c1nccs1 + water, O: -3.3 | -2.5
CC(F)CCC(C)(C)C + chlorine, ClCl ⇌ CC(C)(C)CCC(F)CCl + hydrogen chloride, Cl: -26.9 | -26.2
CC(F)CCC(C)(C)C + chlorine, ClCl ⇌ CC(C)(C)CCC(C)(F)Cl + hydrogen chloride, Cl: -32.6 | -31.5
CC(F)CCC(C)(C)C + methane, C ⇌ CC(C)F + CCC(C)(C)C: 2.6 | 0.4
CC(F)CCC(C)(C)C + methane, C ⇌ neopentane, CC(C)(C)C + CCC(C)F: 1.4 | 0.7